Bonds broken and formed, calculated (isolated molecules, 298.15 K, bond dissociation enthalpies in kJ/mol, machine-learned potential, ±2 kJ/mol)

O=C(O)CSCCl + OO → OCSCCl + O=C(O)O: ΔH -274.3 kJ/mol
  broken: C-C in O=C(O)CSCCl 355.6, O-O in OO 209.5
  formed: C-O in OCSCCl 374.2, C-O in O=C(O)O 465.2

O=C(O)CSCO + Br → O=C(O)CSCBr + O: ΔH -22.8 kJ/mol
  broken: C-O in O=C(O)CSCO 374.1, Br-H in Br 364.7
  formed: C-Br in O=C(O)CSCBr 265.2, O-H in O 496.4